**Heats of reaction (calculated, gas phase, 298.15 K, machine-learned potential, ±3 kJ/mol)**

reaction: ΔH (kJ/mol); Gibbs energy of reaction (kJ/mol); log10 K
O=C(O)C1CNC1=O + methanol, CO ⇌ COC(=O)C1CNC1=O + water, O: -23; -18; 3.1